Geometry and vibrations, computed (gas phase, Å, at the energy minimum):

CCOC(=O)[C@@H](O)CO, C5H10O4:

Harmonic vibrations (cm^-1): 45, 81, 96, 142, 148, 217, 265, 297, 334, 370, 419, 486, 506, 585, 656, 815, 839, 891, 904, 940, 1032, 1065, 1097, 1148, 1154, 1188, 1232, 1260, 1293, 1308, 1355, 1383, 1403, 1430, 1435, 1473, 1496, 1507, 1508, 1527, 1784, 3025, 3041, 3054, 3074, 3119, 3132, 3136, 3146, 3729, 3810
Zero-point energy: 4.301 eV
Entropy at 298.15 K (vibrations below 60 cm^-1 counted as 60): 414.8 J/(mol K)
Rotational constants (GHz): 2.773, 0.980, 0.836

19
CCOC(=O)[C@@H](O)CO C5H10O4
H 2.214 -0.757 -0.069
C 0.118 0.688 -0.545
O -1.722 -1.309 -1.546
H -3.205 -0.189 -0.623
C 2.061 -0.814 2.092
H 1.689 -0.186 2.899
O 0.891 1.034 -1.406
H 1.534 -1.765 2.118
C -2.137 -0.406 -0.545
C 1.877 -0.137 0.760
H -1.840 -0.856 -2.386
O 0.462 0.105 0.597
H 2.397 0.817 0.705
H -1.685 1.573 0.153
O -1.659 1.483 -1.911
H -1.938 -0.873 0.415
H 3.120 -1.001 2.260
C -1.378 0.905 -0.659
H -0.803 1.688 -2.309

CN(C)[C@@H](O)C(=O)OCC(=O)O, C6H11NO5:

Harmonic vibrations (cm^-1): 46, 66, 76, 102, 126, 202, 223, 231, 251, 284, 314, 325, 370, 376, 419, 432, 539, 558, 631, 658, 698, 764, 852, 875, 881, 933, 1039, 1050, 1063, 1072, 1122, 1125, 1199, 1206, 1233, 1257, 1286, 1298, 1306, 1371, 1388, 1395, 1447, 1458, 1478, 1481, 1494, 1508, 1513, 1530, 1811, 1836, 3009, 3022, 3100, 3103, 3107, 3108, 3137, 3139, 3175, 3420, 3767
Zero-point energy: 5.039 eV
Entropy at 298.15 K (vibrations below 60 cm^-1 counted as 60): 463.7 J/(mol K)
Rotational constants (GHz): 1.499, 0.667, 0.544

23
CN(C)[C@@H](O)C(=O)OCC(=O)O C6H11NO5
H -1.283 1.077 -2.169
H 2.493 -1.662 2.088
H 2.650 -1.721 0.319
H -1.901 2.365 0.424
C -1.165 -0.846 -0.167
C 0.224 -1.455 -0.139
H 0.797 0.825 0.817
H -0.209 2.171 -1.270
H -1.254 -1.610 -1.924
O 0.781 -1.911 -1.101
O 1.701 1.185 0.950
C -0.497 1.132 -1.412
H -1.697 -1.118 0.743
C 2.629 0.251 1.156
C -2.136 1.307 0.331
C 2.183 -1.206 1.154
O 3.784 0.519 1.334
N -0.943 0.597 -0.123
O 0.761 -1.300 1.080
H 0.375 0.586 -1.768
O -1.891 -1.312 -1.264
H -2.433 0.933 1.309
H -2.971 1.191 -0.368

CN(C)[C@@H](O)C(=O)OCC(C)(C)C, C9H19NO3:

Harmonic vibrations (cm^-1): 19, 41, 56, 73, 100, 151, 193, 224, 228, 237, 240, 260, 268, 272, 282, 334, 337, 384, 390, 410, 419, 443, 460, 537, 630, 665, 757, 828, 895, 938, 942, 958, 958, 967, 971, 1017, 1065, 1075, 1084, 1087, 1095, 1119, 1191, 1224, 1240, 1262, 1262, 1297, 1316, 1322, 1327, 1392, 1401, 1404, 1406, 1436, 1444, 1468, 1480, 1486, 1490, 1493, 1496, 1502, 1502, 1514, 1514, 1518, 1528, 1530, 1777, 2995, 2998, 3027, 3028, 3033, 3050, 3057, 3082, 3085, 3100, 3100, 3104, 3107, 3111, 3120, 3122, 3124, 3125, 3740
Zero-point energy: 7.671 eV
Entropy at 298.15 K (vibrations below 60 cm^-1 counted as 60): 520.5 J/(mol K)
Rotational constants (GHz): 1.426, 0.407, 0.370

32
CN(C)[C@@H](O)C(=O)OCC(C)(C)C C9H19NO3
H -0.878 -0.207 -3.622
H 1.892 0.942 -0.351
H 1.121 1.868 1.869
O 0.745 0.136 -2.447
H 1.040 0.812 3.281
N -2.324 0.126 -1.062
H -3.748 -1.396 -0.930
H 4.021 -0.442 1.369
C -3.698 -0.338 -1.186
H 1.756 -1.611 3.101
C 1.875 -0.137 1.529
H 0.576 -1.852 1.810
C 0.919 0.848 2.198
H -1.565 -1.717 -1.516
C 0.016 -0.281 -1.577
C -2.226 1.543 -1.374
C 3.320 0.248 1.839
O -1.656 -0.629 -3.236
H -2.870 2.095 -0.692
H 2.398 -0.748 -0.487
H 2.273 -2.270 1.548
C 1.601 -1.554 2.024
H -2.528 1.772 -2.402
H -0.117 0.610 1.959
H 3.544 1.256 1.486
H -4.097 -0.204 -2.198
H -1.204 1.892 -1.226
O 0.362 -0.447 -0.311
C 1.712 -0.067 0.021
H -4.322 0.215 -0.487
C -1.431 -0.685 -1.846
H 3.492 0.222 2.915

CN(C)[C@@H](O)C(=O)OCC=O, C6H11NO4:

Harmonic vibrations (cm^-1): 36, 79, 93, 102, 148, 168, 233, 239, 244, 274, 290, 352, 377, 400, 412, 456, 627, 649, 709, 775, 826, 873, 893, 943, 1058, 1078, 1088, 1110, 1122, 1125, 1193, 1224, 1254, 1284, 1310, 1322, 1394, 1397, 1408, 1446, 1452, 1471, 1481, 1492, 1507, 1514, 1529, 1786, 1808, 2940, 2992, 2995, 3059, 3062, 3085, 3094, 3121, 3125, 3135, 3759
Zero-point energy: 4.861 eV
Entropy at 298.15 K (vibrations below 60 cm^-1 counted as 60): 451.6 J/(mol K)
Rotational constants (GHz): 1.902, 0.742, 0.661

22
CN(C)[C@@H](O)C(=O)OCC=O C6H11NO4
C 1.246 -0.127 0.293
C -1.404 2.380 0.791
N 0.462 -1.327 0.308
C 1.258 -2.468 0.736
O 2.299 -0.109 -0.645
H -0.831 -0.758 -1.243
H 0.520 -1.795 -1.770
H 2.047 0.510 -1.341
H -1.891 2.578 1.745
C 0.356 1.082 0.032
H 1.716 -2.251 1.700
H 0.603 -3.329 0.852
O 0.475 1.797 -0.931
O -2.551 1.056 -0.851
C -0.196 -1.597 -0.964
H -0.848 3.267 0.484
H 1.684 -0.015 1.287
H 2.049 -2.721 0.020
O -0.538 1.280 1.005
H -0.832 -2.471 -0.844
H -3.164 2.926 -0.416
C -2.459 2.092 -0.249

CN(C)[C@@H](O)C(=O)OCCl, C5H10ClNO3:

Harmonic vibrations (cm^-1): 34, 49, 85, 90, 178, 230, 234, 237, 270, 328, 360, 379, 406, 425, 496, 630, 671, 767, 776, 889, 925, 1030, 1036, 1076, 1085, 1093, 1120, 1190, 1212, 1238, 1278, 1300, 1320, 1378, 1396, 1446, 1458, 1478, 1489, 1492, 1504, 1515, 1529, 1804, 2993, 2999, 3081, 3088, 3089, 3126, 3127, 3129, 3211, 3768
Zero-point energy: 4.373 eV
Entropy at 298.15 K (vibrations below 60 cm^-1 counted as 60): 442.3 J/(mol K)
Rotational constants (GHz): 1.967, 0.657, 0.588

20
CN(C)[C@@H](O)C(=O)OCCl C5H10ClNO3
C -0.563 -0.517 -0.674
H 1.716 0.226 0.496
O -0.142 -1.651 -1.396
H -1.590 -0.299 -0.970
C -1.195 -0.163 2.932
H -2.046 0.360 3.346
C 0.054 1.158 -2.258
H 0.356 -2.208 -0.786
H -1.003 1.299 -2.479
H -1.183 -1.218 3.181
C -0.545 -0.857 0.810
H 2.129 -0.201 -1.179
H 0.556 2.119 -2.350
H 2.099 1.494 -0.662
O -1.247 0.028 1.539
C 1.612 0.529 -0.545
N 0.206 0.677 -0.893
Cl 0.273 0.562 3.616
O 0.033 -1.807 1.267
H 0.478 0.468 -2.996

CN(C)[C@@H](O)C(=O)OCc1ccccc1, C11H15NO3:

Harmonic vibrations (cm^-1): 22, 27, 40, 78, 92, 138, 181, 222, 233, 242, 256, 290, 339, 368, 395, 409, 413, 433, 458, 506, 607, 628, 631, 678, 709, 768, 783, 837, 860, 890, 924, 940, 985, 990, 1009, 1018, 1020, 1050, 1076, 1083, 1086, 1110, 1119, 1175, 1191, 1200, 1220, 1242, 1252, 1277, 1299, 1318, 1339, 1366, 1393, 1403, 1444, 1466, 1478, 1489, 1490, 1500, 1502, 1514, 1528, 1535, 1635, 1656, 1777, 2990, 2996, 3070, 3081, 3083, 3090, 3120, 3123, 3152, 3176, 3184, 3192, 3200, 3209, 3748
Zero-point energy: 6.822 eV
Entropy at 298.15 K (vibrations below 60 cm^-1 counted as 60): 505.2 J/(mol K)
Rotational constants (GHz): 1.031, 0.386, 0.348

30
CN(C)[C@@H](O)C(=O)OCc1ccccc1 C11H15NO3
O -0.272 2.675 2.137
H -2.779 2.999 1.230
C -1.769 0.531 0.807
H 2.385 -1.792 1.004
H 0.053 3.260 0.218
H 3.040 0.153 -0.207
O 1.516 0.820 1.529
C 1.529 -1.222 -0.874
H -3.306 2.332 -0.329
C 0.144 -3.639 -0.747
N -1.367 1.788 0.191
O 1.295 1.176 -0.681
C -2.458 2.749 0.212
C 0.978 1.364 0.594
C -0.174 2.347 0.770
H -2.055 0.649 1.859
C 2.232 0.101 -0.932
C 0.642 -1.580 -1.891
C 1.715 -2.081 0.206
C -0.049 -2.782 -1.827
H 1.177 -3.951 1.108
H -2.147 3.664 -0.290
H -0.736 -3.053 -2.617
H 0.254 2.021 2.614
H -0.963 -0.200 0.742
H -0.393 -4.576 -0.697
H 2.610 0.311 -1.929
H -2.621 0.135 0.259
H 0.489 -0.908 -2.725
C 1.028 -3.289 0.267